Calculated electron affinities of radicals (gas phase, 298.15 K, machine-learned potential, ±2 kJ/mol)

radical: anion; electron affinity (kJ/mol)
[NH]c1c[nH]c(O)c1: [NH-]c1c[nH]c(O)c1; 72.0
Nc1c[nH]c([O])c1: Nc1c[nH]c([O-])c1; 124.1
NC1=C[N]C(O)=C1: Nc1c[n-]c(O)c1; 140.5
COC1CCC[C]1C=O: COC1CCC[C-]1C=O; 188.8
C=CCCC(CC)C[O]: C=CCCC(CC)C[O-]; 191.9
[CH2]C(=O)OC1CC1C=O: [CH2-]C(=O)OC1CC1C=O; 205.5
CN([CH]S(C)=O)[N+](=O)[O-]: CN([CH-]S(C)=O)[N+](=O)[O-]; 214.4
[CH2]S(=O)CN(C)[N+](=O)[O-]: [CH2-]S(=O)CN(C)[N+](=O)[O-]; 220.8
CC(=O)OC1C[C]1C=O: CC(=O)OC1C[C-]1C=O; 230.8